## Computed bond lengths and angles (isolated molecules, atoms numbered as in the SMILES, hydrogens last)

### CP(C)C[Si](C)(C)[C@H]1C[C@@H]([C@H](F)CCC2CCNCC2)[C@H](N)[C@@H]1N

bond: length (Å)
C1-P2: 1.837
P2-C3: 1.836
P2-C4: 1.837
C4-Si5: 1.888
Si5-C6: 1.870
Si5-C7: 1.870
Si5-C8: 1.875
C8-C9: 1.553
C9-C10: 1.527
C10-C11: 1.512
C11-F12: 1.407
C11-C13: 1.515
C13-C14: 1.528
C14-C15: 1.533
C15-C16: 1.532
C16-C17: 1.521
C17-N18: 1.459
N18-C19: 1.459
C19-C20: 1.523
C10-C21: 1.527
C21-N22: 1.453
C21-C23: 1.542
C23-N24: 1.465
C23-C8: 1.548
C20-C15: 1.533
C1-H25: 1.089
C1-H26: 1.090
C1-H27: 1.092
C3-H28: 1.090
C3-H29: 1.091
C3-H30: 1.089
C4-H31: 1.096
C4-H32: 1.095
C6-H33: 1.091
C6-H34: 1.091
C6-H35: 1.092
C7-H36: 1.090
C7-H37: 1.091
C7-H38: 1.091
C8-H39: 1.094
C9-H40: 1.090
C9-H41: 1.093
C10-H42: 1.094
C11-H43: 1.091
C13-H44: 1.091
C13-H45: 1.092
C14-H46: 1.094
C14-H47: 1.091
C15-H48: 1.094
C16-H49: 1.091
C16-H50: 1.092
C17-H51: 1.090
C17-H52: 1.101
N18-H53: 1.011
C19-H54: 1.100
C19-H55: 1.090
C20-H56: 1.092
C20-H57: 1.092
C21-H58: 1.093
N22-H59: 1.013
N22-H60: 1.011
C23-H61: 1.100
N24-H62: 1.015
N24-H63: 1.014

angle: value (degrees)
C1-P2-C3: 98.6
C1-P2-C4: 100.9
C3-P2-C4: 100.2
P2-C4-Si5: 115.9
C4-Si5-C6: 108.4
C4-Si5-C7: 110.4
C4-Si5-C8: 109.6
C6-Si5-C7: 108.9
C6-Si5-C8: 109.7
C7-Si5-C8: 109.8
Si5-C8-C9: 112.9
Si5-C8-C23: 113.1
C9-C8-C23: 106.5
C8-C9-C10: 105.2

### CP(C)C[Si](C)(C)c1cc(C(F)(F)F)cc(CO)n1

bond: length (Å)
C1-P2: 1.838
P2-C3: 1.837
P2-C4: 1.843
C4-Si5: 1.871
Si5-C6: 1.863
Si5-C7: 1.863
Si5-C8: 1.888
C8:C9: 1.389
C9:C10: 1.395
C10-C11: 1.503
C11-F12: 1.334
C11-F13: 1.337
C11-F14: 1.338
C10:C15: 1.379
C15:C16: 1.399
C16-C17: 1.510
C17-O18: 1.401
C16:N19: 1.325
N19:C8: 1.356
C1-H20: 1.090
C1-H21: 1.089
C1-H22: 1.092
C3-H23: 1.091
C3-H24: 1.090
C3-H25: 1.089
C4-H26: 1.096
C4-H27: 1.096
C6-H28: 1.090
C6-H29: 1.091
C6-H30: 1.091
C7-H31: 1.091
C7-H32: 1.090
C7-H33: 1.091
C9-H34: 1.082
C15-H35: 1.080
C17-H36: 1.095
C17-H37: 1.093
O18-H38: 0.968

angle: value (degrees)
C1-P2-C3: 98.3
C1-P2-C4: 100.8
C3-P2-C4: 99.1
P2-C4-Si5: 116.2
C4-Si5-C6: 109.8
C4-Si5-C7: 111.0
C4-Si5-C8: 108.1
C6-Si5-C7: 111.4
C6-Si5-C8: 107.6
C7-Si5-C8: 108.8
Si5-C8-C9: 124.3
Si5-C8-N19: 114.9
C9-C8-N19: 120.8
C8-C9-C10: 119.2

### CP(C)C[Si](C)(C)c1cccc(Cl)c1

bond: length (Å)
C1-P2: 1.837
P2-C3: 1.838
P2-C4: 1.844
C4-Si5: 1.877
Si5-C6: 1.867
Si5-C7: 1.863
Si5-C8: 1.876
C8:C9: 1.399
C9:C10: 1.392
C10:C11: 1.389
C11:C12: 1.389
C12-Cl13: 1.734
C12:C14: 1.387
C14:C8: 1.401
C1-H15: 1.092
C1-H16: 1.089
C1-H17: 1.090
C3-H18: 1.090
C3-H19: 1.092
C3-H20: 1.089
C4-H21: 1.096
C4-H22: 1.096
C6-H23: 1.091
C6-H24: 1.091
C6-H25: 1.091
C7-H26: 1.091
C7-H27: 1.091
C7-H28: 1.090
C9-H29: 1.082
C10-H30: 1.081
C11-H31: 1.080
C14-H32: 1.083

angle: value (degrees)
C1-P2-C3: 98.2
C1-P2-C4: 100.8
C3-P2-C4: 99.1
P2-C4-Si5: 115.9
C4-Si5-C6: 108.9
C4-Si5-C7: 110.1
C4-Si5-C8: 108.9
C6-Si5-C7: 110.5
C6-Si5-C8: 108.9
C7-Si5-C8: 109.7
Si5-C8-C9: 122.3
Si5-C8-C14: 119.6
C9-C8-C14: 118.1
C8-C9-C10: 121.1

### CP(C)C[Si](C)(C)c1nnon1

bond: length (Å)
C1-P2: 1.837
P2-C3: 1.837
P2-C4: 1.844
C4-Si5: 1.868
Si5-C6: 1.859
Si5-C7: 1.855
Si5-C8: 1.894
C8:N9: 1.398
N9:N10: 1.253
N10:O11: 1.391
O11:N12: 1.360
N12:C8: 1.302
C1-H13: 1.091
C1-H14: 1.089
C1-H15: 1.090
C3-H16: 1.090
C3-H17: 1.090
C3-H18: 1.092
C4-H19: 1.096
C4-H20: 1.095
C6-H21: 1.091
C6-H22: 1.090
C6-H23: 1.090
C7-H24: 1.091
C7-H25: 1.090
C7-H26: 1.090

angle: value (degrees)
C1-P2-C3: 98.6
C1-P2-C4: 99.1
C3-P2-C4: 100.5
P2-C4-Si5: 116.4
C4-Si5-C6: 110.3
C4-Si5-C7: 112.8
C4-Si5-C8: 107.4
C6-Si5-C7: 112.7
C6-Si5-C8: 106.5
C7-Si5-C8: 106.6
Si5-C8-N9: 125.6
Si5-C8-N12: 124.5
N9-C8-N12: 109.9
C8-N9-N10: 108.1

### CP(C)C[Si@](C)(CNC(=O)c1cocn1)c1nncc([N+](=O)[O-])n1

bond: length (Å)
C1-P2: 1.835
P2-C3: 1.837
P2-C4: 1.845
C4-Si5: 1.865
Si5-C6: 1.855
Si5-C7: 1.894
C7-N8: 1.456
N8-C9: 1.349
C9=O10: 1.225
C9-C11: 1.476
C11:C12: 1.352
C12:O13: 1.361
O13:C14: 1.351
C14:N15: 1.288
Si5-C16: 1.893
C16:N17: 1.338
N17:N18: 1.331
N18:C19: 1.329
C19:C20: 1.389
C20-N21: 1.488
N21=O22: 1.214
N21-O23: 1.224
C20:N24: 1.299
N15:C11: 1.392
N24:C16: 1.354
C1-H25: 1.090
C1-H26: 1.091
C1-H27: 1.089
C3-H28: 1.089
C3-H29: 1.092
C3-H30: 1.090
C4-H31: 1.096
C4-H32: 1.095
C6-H33: 1.090
C6-H34: 1.091
C6-H35: 1.090
C7-H36: 1.090
C7-H37: 1.091
N8-H38: 1.008
C12-H39: 1.073
C14-H40: 1.075
C19-H41: 1.078

angle: value (degrees)
C1-P2-C3: 98.8
C1-P2-C4: 99.6
C3-P2-C4: 99.7
P2-C4-Si5: 112.9
C4-Si5-C6: 116.0
C4-Si5-C7: 109.4
C4-Si5-C16: 105.2
C6-Si5-C7: 111.6
C6-Si5-C16: 109.8
C7-Si5-C16: 104.0
Si5-C7-N8: 111.0
C7-N8-C9: 121.0
N8-C9-O10: 124.2
N8-C9-C11: 113.8

### CP(C)Cc1c(B(O)O)ccc(B(O)O)c1OC(F)(F)F

bond: length (Å)
C1-P2: 1.837
P2-C3: 1.838
P2-C4: 1.861
C4-C5: 1.500
C5:C6: 1.411
C6-B7: 1.572
B7-O8: 1.368
B7-O9: 1.368
C6:C10: 1.402
C10:C11: 1.386
C11:C12: 1.398
C12-B13: 1.583
B13-O14: 1.355
B13-O15: 1.361
C12:C16: 1.392
C16-O17: 1.413
O17-C18: 1.349
C18-F19: 1.320
C18-F20: 1.333
C18-F21: 1.335
C16:C5: 1.397
C1-H22: 1.089
C1-H23: 1.091
C1-H24: 1.090
C3-H25: 1.091
C3-H26: 1.090
C3-H27: 1.090
C4-H28: 1.088
C4-H29: 1.086
O8-H30: 0.958
O9-H31: 0.957
C10-H32: 1.080
C11-H33: 1.083
O14-H34: 0.958
O15-H35: 0.957

angle: value (degrees)
C1-P2-C3: 98.9
C1-P2-C4: 97.9
C3-P2-C4: 99.7
P2-C4-C5: 110.2
C4-C5-C6: 123.1
C4-C5-C16: 119.3
C6-C5-C16: 117.4
C5-C6-B7: 125.8
C5-C6-C10: 118.6
B7-C6-C10: 115.6
C6-B7-O8: 121.4
C6-B7-O9: 115.9
O8-B7-O9: 122.6
C6-C10-C11: 121.9